Heats of reaction, calculated (isolated molecules, 298.15 K, from a machine-learned potential, ±0.6 kcal/mol)

reaction	type	ΔH (kcal/mol)
C#Cc1ccnc(N)c1 + C (methane) -> C#C (acetylene) + Cc1ccnc(N)c1	exchange of groups with methane	6.8
C#Cc1ccnc(N)c1 + O[N+](=O)[O-] (nitric acid) -> C#Cc1cc(N)ncc1[N+](=O)[O-] + O (water)	nitration of the aromatic ring with nitric acid	-25.6
C#Cc1ccnc(N)c1 + [H][H] (hydrogen) -> C=Cc1ccnc(N)c1	hydrogenation of the C#C bond to C=C	-41.6
C#Cc1ccnc(N)c1 + O[N+](=O)[O-] (nitric acid) -> C#Cc1ccnc(N)c1[N+](=O)[O-] + O (water)	nitration of the aromatic ring with nitric acid	-25.9
C#Cc1ccnc(N)c1 + ClCl (chlorine) -> C#Cc1ccnc(N)c1Cl + Cl (hydrogen chloride)	chlorination of the aromatic ring	-28.9
C#Cc1ccnc(N)c1 + ClCl (chlorine) -> C#Cc1cc(N)nc(Cl)c1 + Cl (hydrogen chloride)	chlorination of the aromatic ring	-30.7
C#Cc1ccnc(S)c1 + ClCl (chlorine) -> C#Cc1cc(S)ncc1Cl + Cl (hydrogen chloride)	chlorination of the aromatic ring	-27.1
C#Cc1ccnc(S)c1 + C (methane) -> C#C (acetylene) + Cc1ccnc(S)c1	exchange of groups with methane	6.2
C#Cc1ccnc(S)c1 + O[N+](=O)[O-] (nitric acid) -> C#Cc1cc(S)ncc1[N+](=O)[O-] + O (water)	nitration of the aromatic ring with nitric acid	-23.8
C#Cc1ccnc(S)c1 + [H][H] (hydrogen) -> C=Cc1ccnc(S)c1	hydrogenation of the C#C bond to C=C	-42.0
C#Cc1ccnc(S)c1 + O[N+](=O)[O-] (nitric acid) -> C#Cc1ccnc(S)c1[N+](=O)[O-] + O (water)	nitration of the aromatic ring with nitric acid	-20.9
C#Cc1ccnc(S)c1 + ClCl (chlorine) -> C#Cc1ccnc(S)c1Cl + Cl (hydrogen chloride)	chlorination of the aromatic ring	-27.5
C=Cc1cc(C)ccn1 + C=CC=C (1,3-butadiene) -> Cc1ccnc(C2CC=CCC2)c1	Diels-Alder reaction with 1,3-butadiene	-37.9
C=Cc1cc(C)ccn1 + ClCl (chlorine) -> C=Cc1cc(C)c(Cl)cn1 + Cl (hydrogen chloride)	chlorination of the aromatic ring	-29.5
C=Cc1cc(C)ccn1 + ClCl (chlorine) -> C=Cc1cc(CCl)ccn1 + Cl (hydrogen chloride)	chlorination of a saturated carbon	-26.0
C=Cc1cc(C)ccn1 + Cl (hydrogen chloride) -> Cc1ccnc(CCCl)c1	addition of hydrogen chloride to the C=C bond	-13.5
C=Cc1cc(C)ccn1 + Cl (hydrogen chloride) -> Cc1ccnc(C(C)Cl)c1	addition of hydrogen chloride to the C=C bond	-14.3
C=Cc1cc(C)ccn1 + ClCl (chlorine) -> C=Cc1cc(C)cc(Cl)n1 + Cl (hydrogen chloride)	chlorination of the aromatic ring	-31.3
C=Cc1cc(C)ccn1 + O[N+](=O)[O-] (nitric acid) -> C=Cc1nccc(C)c1[N+](=O)[O-] + O (water)	nitration of the aromatic ring with nitric acid	-25.1
C=Cc1cc(C)ccn1 + O[N+](=O)[O-] (nitric acid) -> C=Cc1cc(C)c([N+](=O)[O-])cn1 + O (water)	nitration of the aromatic ring with nitric acid	-27.4